Geometry (calculated, gas phase, Å, at the energy minimum)

26
C8H13F3N2
H 2.6476 0.3329 -0.0819
C 0.2855 -0.3006 -1.4104
C -1.9920 0.1973 -1.5479
F 0.4933 -1.2302 3.4119
C 1.8377 1.0573 0.0468
F -0.9550 -2.2811 2.2145
H 1.4947 1.3307 -2.0825
C -0.3440 -1.1023 2.3681
C 0.4129 -0.6873 1.1263
H 2.3052 2.0335 0.1740
N -0.8205 -0.1721 -2.3613
H 0.1601 1.8105 -1.0605
H -0.6309 -1.8913 -0.2979
C -0.4172 -0.8297 -0.1467
F -1.2743 -0.2118 2.7320
H -0.9942 -1.0766 -2.7786
H 0.2552 1.4463 1.4529
N -1.6922 -0.1091 -0.1364
H 1.6678 0.7057 2.1779
C 1.0348 0.6983 1.2910
H -1.5950 0.7522 0.3830
H 1.2282 -1.4119 1.0479
C 0.9424 1.0560 -1.1846
H -2.2154 1.2596 -1.6491
H -2.8565 -0.3662 -1.8958
H 1.0216 -1.0101 -1.7929

Structure: FC(F)(F)[C@@H]1CCC[C@@H]2NCN[C@@H]21

29
C10H15F3O
H -0.7441 -1.2122 2.8349
C 0.2628 1.0604 -0.9982
C 0.7129 -0.8223 0.7535
C -1.1639 1.0172 -1.5146
H 2.6222 -1.1838 -0.1141
H 0.1247 1.2843 2.4780
H 2.2211 0.6475 -1.7303
F -1.7627 -0.1711 -1.4236
H -2.2019 0.7378 2.6459
H 1.5654 -2.5918 -0.0604
C 1.1714 -1.2163 -1.6931
H 1.5115 1.1193 0.6677
O -0.5220 -1.5128 0.8125
H 1.8461 -1.7101 -2.3928
H 0.1715 -1.6092 -1.8764
F -1.1989 1.3666 -2.8129
H 0.9865 0.5315 -2.9667
H -0.6966 2.2832 1.2945
H -2.3709 0.5026 0.9167
C -1.6792 0.4023 1.7483
C 0.5271 0.6773 0.4788
F -1.9477 1.9058 -0.8784
C 1.5928 -1.5217 -0.2642
H 0.5001 2.1245 -1.0857
H 1.1880 -0.8974 1.7438
H -2.1896 -1.6944 1.9284
C -1.3062 -1.0602 1.9029
C 1.2078 0.2884 -1.9293
C -0.4283 1.2545 1.5347

Structure: FC(F)(F)[C@@H]1CCC[C@@H]2OCCC[C@@H]21

29
C10H15F3O
C 1.0063 0.7140 -2.4733
C 0.0632 -0.2855 -1.8133
F -2.2178 -1.9708 -1.3298
O 1.8656 1.3601 -0.3107
H 1.8255 1.0677 2.2472
H 2.8756 1.7115 -2.0145
H 0.3545 1.8680 1.7093
H 0.5252 -1.2781 -1.8078
H 0.5657 -1.0191 2.6933
H -1.8799 -1.1032 2.4228
H -0.5071 -1.8289 0.4895
C 1.0823 0.3946 0.3640
H -0.8543 -0.3672 -2.3917
C 0.8593 0.9009 1.7716
C 0.0142 -0.0830 2.5661
C -1.3034 -0.3721 1.8594
H -0.1801 0.3052 3.5656
F -3.0618 -0.1325 -0.5810
H -0.7855 1.0789 -0.3869
C -1.0580 -0.8841 0.4374
H 1.6453 -0.5536 0.4016
H 1.3064 0.3603 -3.4610
H 2.8148 0.0048 -1.5388
F -3.1722 -1.9370 0.5886
C 2.2320 0.9328 -1.6109
H 0.4970 1.6707 -2.6059
C -2.3759 -1.2280 -0.2247
H -1.9008 0.5420 1.8065
C -0.2360 0.1315 -0.3726

Structure: FC(F)(F)[C@@H]1CCC[C@@H]2OCCC[C@H]21

29
C10H15F3O
H -2.3067 -2.0525 -1.1563
H 2.1380 3.0173 0.0697
C 0.4300 -1.9093 0.9434
H 3.0108 1.4796 1.8646
C -1.6026 -1.5890 -0.4684
H 1.4543 -2.2770 0.8905
C -1.1322 -0.2409 -1.0450
F -3.4202 0.2830 -1.2116
H 2.7279 1.4902 -0.5880
F -2.3560 1.1504 0.4475
H 0.1867 -2.5896 -1.1007
H 1.2862 1.8330 2.0764
H -0.2464 0.0609 1.5795
F -2.0507 1.8968 -1.5538
C 2.0253 1.3519 1.4221
C 0.5725 1.6676 -0.5587
C 1.9496 1.9432 0.0297
H 0.9953 -0.3327 -1.1457
H -0.1664 2.2206 0.0240
H -1.0526 -0.3317 -2.1303
C -2.2305 0.7795 -0.8372
H 0.5059 2.0318 -1.5838
H 0.0256 -2.2250 1.9055
C -0.4116 -2.4910 -0.1919
H -2.1409 -1.4178 0.4673
O 1.7942 -0.0444 1.3827
C 0.2633 0.1697 -0.5047
H -0.7486 -3.4936 0.0681
C 0.4996 -0.3811 0.9050

Structure: FC(F)(F)[C@@H]1CCC[C@H]2OCCC[C@H]12